## Geometry and vibrations, computed (isolated molecules, Å, at the energy minimum)

### CC(=O)[C@H]1CC[C@@H](CN)CN1C(C)(C)C, C12H24N2O

Harmonic vibrations (cm^-1): 58, 61, 64, 94, 112, 142, 142, 175, 216, 237, 248, 260, 295, 302, 326, 337, 338, 360, 377, 396, 418, 439, 458, 479, 499, 515, 559, 609, 651, 741, 793, 816, 842, 862, 895, 902, 919, 942, 953, 958, 976, 987, 1015, 1037, 1039, 1046, 1050, 1089, 1094, 1137, 1150, 1171, 1187, 1205, 1224, 1244, 1253, 1269, 1292, 1309, 1318, 1325, 1345, 1362, 1382, 1387, 1391, 1397, 1397, 1404, 1412, 1426, 1428, 1463, 1475, 1478, 1485, 1489, 1494, 1500, 1506, 1511, 1516, 1517, 1531, 1659, 1765, 2959, 2982, 3001, 3024, 3031, 3034, 3038, 3042, 3051, 3052, 3059, 3074, 3103, 3109, 3112, 3116, 3118, 3122, 3123, 3124, 3160, 3161, 3501, 3587
Zero-point energy: 222.5 kcal/mol
Entropy at 298.15 K (vibrations below 60 cm^-1 counted as 60): 536.3 J/(mol K)
Rotational constants (GHz): 0.646, 0.550, 0.387

39
C12H24N2O
O -2.039 -1.992 2.118
H 0.109 -2.673 -2.943
H 2.359 0.369 1.562
H 0.329 -2.591 1.821
C 0.774 2.414 -0.716
C 0.537 2.401 1.736
C 0.822 1.517 0.518
H 0.705 -3.195 -0.602
H -1.686 -0.395 -0.743
C -1.676 -0.860 1.883
C 0.513 -1.833 1.061
H -0.437 2.877 1.630
H 2.500 0.319 -0.200
H -0.576 -0.946 -4.593
H 1.583 -1.626 1.050
C 0.086 -2.345 -0.310
H 1.299 3.175 1.826
C -0.348 -1.705 -2.703
C 2.243 0.952 0.649
H -3.507 -0.011 2.548
C -0.649 -0.042 -0.851
H 0.228 -0.145 2.358
H 0.869 -0.624 -3.936
H -0.946 -2.704 -0.257
H -2.856 0.716 1.056
H -0.673 0.741 -1.599
H -1.426 -1.873 -2.631
N -0.245 0.496 0.441
H 1.211 -0.929 -1.471
H 0.541 1.830 2.665
H -0.230 2.808 -0.872
H 1.451 3.254 -0.564
C -2.606 0.315 2.037
H 2.961 1.772 0.689
N -0.120 -0.686 -3.729
H 1.088 1.890 -1.618
C -0.233 -0.553 1.453
H -2.119 1.120 2.587
C 0.165 -1.236 -1.352

### C#Cc1nc(S(C)(=O)=O)[nH]c1C(=O)CF, C8H7FN2O3S

Harmonic vibrations (cm^-1): 30, 50, 80, 90, 104, 110, 168, 183, 186, 205, 232, 289, 311, 326, 362, 417, 424, 445, 505, 553, 564, 626, 638, 642, 684, 686, 720, 738, 789, 801, 972, 982, 1000, 1018, 1024, 1141, 1147, 1194, 1209, 1279, 1291, 1355, 1394, 1404, 1453, 1455, 1463, 1471, 1476, 1491, 1559, 1751, 2180, 3050, 3062, 3101, 3169, 3182, 3457, 3607
Zero-point energy: 93.3 kcal/mol
Entropy at 298.15 K (vibrations below 60 cm^-1 counted as 60): 511.3 J/(mol K)
Rotational constants (GHz): 1.051, 0.298, 0.245

22
C8H7FN2O3S
N 0.730 0.182 -0.931
C 0.847 -0.965 -0.235
S 1.808 -2.307 -0.866
O 2.893 -2.563 0.022
H -0.743 3.412 1.129
C -0.048 1.023 -0.187
C -0.377 0.301 0.953
O 2.046 -1.958 -2.236
C -1.183 0.720 2.044
C 0.677 -3.648 -0.776
C -0.349 2.367 -0.700
H -2.185 2.783 0.323
H 1.225 -4.521 -1.125
C -1.870 1.091 2.964
N 0.195 -0.946 0.907
C -1.217 3.259 0.158
H 0.375 -3.768 0.261
H 1.128 0.388 -1.836
H -2.472 1.409 3.779
O 0.093 2.718 -1.772
H -0.172 -3.441 -1.420
F -1.401 4.464 -0.456

### N[C@H]1C[C@@H]([N+](=O)[O-])CCC1=O, C6H10N2O3

Harmonic vibrations (cm^-1): 24, 63, 117, 158, 178, 188, 280, 302, 355, 360, 401, 459, 550, 596, 681, 728, 748, 774, 850, 910, 918, 944, 960, 1009, 1032, 1087, 1098, 1141, 1166, 1191, 1235, 1254, 1286, 1316, 1324, 1351, 1359, 1384, 1390, 1410, 1419, 1479, 1500, 1516, 1614, 1675, 1782, 3010, 3035, 3051, 3061, 3100, 3113, 3121, 3129, 3497, 3574
Zero-point energy: 107.6 kcal/mol
Entropy at 298.15 K (vibrations below 60 cm^-1 counted as 60): 422.4 J/(mol K)
Rotational constants (GHz): 2.143, 0.704, 0.604

21
C6H10N2O3
C 0.429 -0.853 -1.292
O -0.992 -2.022 1.668
H 0.445 -1.036 -2.366
H -0.789 -2.585 -0.780
N -0.811 0.617 2.565
H 0.001 0.189 2.994
O 1.441 2.133 -2.478
C 0.411 0.933 0.482
H -1.607 0.175 3.008
H 1.339 -1.278 -0.867
H -1.706 -1.119 -1.147
H 0.411 2.005 0.669
C -0.804 -1.504 -0.662
H 1.319 0.514 0.923
O 2.717 0.885 -1.244
H -0.426 1.125 -1.505
C -0.888 -1.175 0.812
C -0.818 0.314 1.152
N 1.625 1.274 -1.630
H -1.710 0.770 0.708
C 0.413 0.640 -1.010

### COC(CC(=O)O)(OC)P(C)C, C7H15O4P

Harmonic vibrations (cm^-1): 64, 75, 90, 110, 136, 154, 168, 196, 206, 223, 231, 250, 273, 278, 286, 320, 375, 386, 410, 433, 554, 626, 678, 699, 720, 727, 750, 847, 858, 880, 906, 911, 980, 1001, 1035, 1086, 1123, 1152, 1179, 1186, 1211, 1223, 1249, 1295, 1316, 1325, 1337, 1430, 1464, 1466, 1469, 1476, 1477, 1480, 1495, 1504, 1510, 1519, 1524, 1833, 3030, 3032, 3034, 3043, 3058, 3109, 3110, 3120, 3128, 3137, 3148, 3149, 3153, 3156, 3619
Zero-point energy: 140.4 kcal/mol
Entropy at 298.15 K (vibrations below 60 cm^-1 counted as 60): 500.3 J/(mol K)
Rotational constants (GHz): 0.957, 0.715, 0.604

27
C7H15O4P
H -2.661 -0.973 -0.957
H 0.723 -2.560 -2.247
O -0.556 0.531 1.478
H 1.938 -1.882 -1.166
H 1.127 2.696 -0.644
P -0.341 -1.508 -0.374
C 2.104 -0.761 1.506
O -0.277 1.159 -0.742
H 0.603 -0.403 2.584
C -1.972 0.401 1.468
H -2.325 0.813 2.408
C -1.744 -1.166 -1.509
O 1.416 -0.933 2.642
H 2.174 0.307 -0.328
H -1.535 -0.328 -2.172
H 1.043 -0.816 -2.287
H -2.264 -0.649 1.401
H -0.508 3.109 -1.189
C 1.582 0.327 0.581
H -0.205 2.803 0.535
H -2.402 0.959 0.637
C 0.093 0.234 0.242
H 1.749 1.280 1.088
C 0.064 2.517 -0.482
H -1.895 -2.069 -2.101
C 0.977 -1.691 -1.640
O 3.093 -1.398 1.267

### O=C(N[C@H]1CC[C@]23NCNC[C@H]2C[C@H](NO)C[C@@H]3N1)c1ncno1, C14H23N7O3

Harmonic vibrations (cm^-1): 14, 26, 36, 48, 60, 96, 103, 127, 140, 156, 172, 199, 216, 236, 259, 264, 303, 316, 323, 344, 352, 373, 382, 419, 451, 476, 493, 506, 517, 539, 548, 573, 577, 617, 641, 651, 668, 696, 728, 783, 803, 810, 821, 823, 866, 887, 901, 908, 914, 921, 926, 963, 969, 975, 977, 994, 1006, 1022, 1024, 1045, 1061, 1072, 1098, 1100, 1115, 1123, 1140, 1147, 1161, 1168, 1174, 1182, 1194, 1208, 1213, 1228, 1235, 1257, 1269, 1278, 1288, 1297, 1307, 1326, 1340, 1342, 1346, 1354, 1360, 1368, 1377, 1385, 1392, 1398, 1401, 1404, 1414, 1427, 1469, 1480, 1488, 1492, 1494, 1495, 1500, 1502, 1506, 1516, 1537, 1562, 1605, 1768, 2960, 3002, 3017, 3022, 3026, 3034, 3044, 3048, 3053, 3060, 3065, 3090, 3094, 3095, 3101, 3114, 3276, 3441, 3506, 3507, 3549, 3594, 3840
Zero-point energy: 251.4 kcal/mol
Entropy at 298.15 K (vibrations below 60 cm^-1 counted as 60): 625.3 J/(mol K)
Rotational constants (GHz): 0.462, 0.110, 0.096

47
C14H23N7O3
C 0.681 1.676 -0.709
N 0.268 -0.933 -2.127
N 5.015 2.320 1.591
C 4.011 3.011 2.039
H -0.910 1.384 -2.145
H -1.988 -0.422 -3.429
H 7.104 2.747 1.955
C -2.443 -1.781 1.026
C -2.501 -2.134 -0.467
O 4.355 4.060 2.776
C -0.653 1.081 -1.130
H -1.434 1.465 -0.467
C -0.193 -0.922 0.318
N -3.774 -1.319 1.423
H -3.228 -1.630 -3.069
C -2.205 -1.324 -2.846
H 1.216 -0.867 -1.774
H -4.362 -1.324 3.221
N 2.356 1.619 1.092
C 2.554 2.748 1.800
H 0.776 -2.665 -3.159
H 0.337 1.597 1.410
C 6.075 3.018 2.110
N 1.078 -0.275 0.666
H 1.471 1.376 -1.402
H -1.872 -3.001 -0.663
H -1.741 0.245 1.291
H -3.519 -2.439 -0.715
C -0.016 -2.312 -2.501
H 3.162 1.131 0.731
H -0.958 -0.905 2.346
N -1.297 -2.424 -3.188
H -3.976 -0.476 0.888
N 5.751 4.059 2.822
O -3.676 -0.825 2.773
H -1.138 -2.407 -4.185
C -0.647 -0.451 -1.076
H -2.260 -2.692 1.598
C 1.040 1.180 0.681
C -1.327 -0.765 1.330
O 1.695 3.493 2.223
H -2.771 -0.143 -1.187
H 1.374 -0.604 1.577
H 0.638 2.765 -0.700
H 0.042 -1.988 0.249
H -0.028 -2.977 -1.628
C -2.083 -0.973 -1.370

### O=C(N[C@H]1CC[C@]23NCNC[C@H]2C[C@@H](NO)C[C@H]3N1)c1ncno1, C14H23N7O3

Harmonic vibrations (cm^-1): 16, 26, 36, 45, 69, 101, 130, 139, 152, 156, 196, 200, 218, 227, 253, 270, 293, 314, 333, 352, 369, 388, 403, 419, 450, 472, 483, 503, 506, 528, 542, 551, 590, 601, 637, 647, 661, 683, 710, 794, 804, 816, 828, 839, 875, 900, 903, 907, 916, 922, 928, 944, 965, 966, 982, 997, 1009, 1013, 1030, 1049, 1057, 1071, 1081, 1094, 1130, 1135, 1140, 1153, 1171, 1175, 1180, 1183, 1196, 1203, 1218, 1222, 1239, 1259, 1262, 1268, 1286, 1290, 1304, 1314, 1332, 1343, 1352, 1358, 1360, 1368, 1370, 1379, 1385, 1391, 1402, 1406, 1419, 1424, 1467, 1480, 1484, 1489, 1493, 1494, 1495, 1499, 1500, 1506, 1524, 1550, 1633, 1769, 2922, 2976, 3006, 3012, 3028, 3030, 3036, 3038, 3040, 3044, 3088, 3090, 3096, 3097, 3097, 3106, 3276, 3449, 3498, 3523, 3534, 3615, 3840
Zero-point energy: 251.3 kcal/mol
Entropy at 298.15 K (vibrations below 60 cm^-1 counted as 60): 619.5 J/(mol K)
Rotational constants (GHz): 0.506, 0.102, 0.094

47
C14H23N7O3
C -1.358 -0.491 1.846
H -1.885 1.328 2.853
H -2.415 -0.542 -2.917
C -0.818 0.800 -0.281
C -2.977 1.210 1.001
C 1.518 0.518 -1.219
N -3.050 1.259 -2.103
H -1.454 2.664 0.578
H 0.185 0.954 1.585
H -3.531 0.434 0.465
N -1.440 -0.232 -1.112
H -0.788 -0.987 -1.278
O -4.355 0.908 3.457
O 4.348 -3.414 -0.929
H 7.392 -4.152 -1.253
H -1.254 0.785 -2.985
H 2.397 1.033 -1.607
H 0.739 2.282 -0.263
C -2.377 0.565 2.244
H -3.429 2.964 -0.971
H 1.009 -1.363 1.460
O 4.735 -0.034 0.056
H 0.104 2.000 -1.868
H -3.884 -0.737 2.538
C -0.275 0.143 0.995
H -3.688 1.982 1.296
C 0.387 1.501 -0.943
H 2.492 -2.167 -0.578
C -2.582 2.323 -1.219
C -1.923 1.813 0.071
H -1.877 2.935 -1.786
N -3.362 -0.078 3.111
C -2.003 0.292 -2.352
H -0.917 -0.932 2.743
N 2.858 -1.294 -0.233
C 4.192 -1.079 -0.230
H -4.357 0.865 4.415
C 6.436 -3.688 -1.083
C 4.999 -2.286 -0.612
H -3.831 0.782 -1.670
H 1.209 -0.215 -1.969
C 1.912 -0.233 0.044
N 5.330 -4.356 -1.246
H -1.843 -1.285 1.276
H 2.412 0.459 0.732
N 0.734 -0.854 0.628
N 6.285 -2.383 -0.686